**Deprotonation enthalpies of CSc1cc(C(C)=O)nc(C2CC2)n1, calculated (gas phase, 298.15 K, from a machine-learned potential, ±2 kJ/mol)**

ion formed	atom	deprotonation enthalpy (kJ/mol)
[CH2-]C(=O)c1cc(SC)nc(C2CC2)n1	C	1488.7